Geometry of Nc1ccc([C@H]2N[C@H]2CCO)cc1, C10H14N2O, calculated (gas phase, Å, at the energy minimum)

27
Nc1ccc([C@H]2N[C@H]2CCO)cc1 C10H14N2O
N -2.2968 -3.5694 1.3042
C -1.3783 -2.6478 0.7946
C -1.7986 -1.6112 -0.0392
C -0.8789 -0.7347 -0.5994
C 0.4836 -0.8686 -0.3436
C 1.4938 0.0591 -0.9147
N 1.0192 1.1328 -1.7982
C 1.6248 1.4839 -0.4943
C 0.7132 2.1333 0.5127
C 0.0948 3.4155 -0.0277
O -0.8632 3.1528 -1.0354
C 0.9002 -1.9085 0.4867
C -0.0128 -2.7878 1.0505
H -1.9936 -4.0332 2.1442
H -3.2304 -3.2081 1.4050
H -2.8524 -1.4961 -0.2585
H -1.2193 0.0622 -1.2447
H 2.4224 -0.4183 -1.2056
H 1.6798 1.2844 -2.5493
H 2.6265 1.8959 -0.5425
H -0.0902 1.4515 0.7934
H 1.2901 2.3528 1.4136
H -0.4244 3.9471 0.7685
H 0.8835 4.0773 -0.4071
H -0.4813 2.4641 -1.5954
H 1.9551 -2.0355 0.6966
H 0.3330 -3.5934 1.6857

Rotational constants (GHz): 1.618, 0.434, 0.388